**Geometry (calculated, gas phase, Å, at the energy minimum)**

C(=N/[C@@]12CCC[C@H]1[C@@H]1CCCCO[C@H]1N2)/c1ccsc1, C16H22N2OS

Rotational constants (GHz): 0.544, 0.204, 0.167

42
C16H22N2OS
C -0.843 2.274 0.708
N -0.267 1.187 1.045
C 0.849 0.633 0.268
C 2.110 1.451 0.568
C 2.503 0.967 1.995
C 1.719 -0.353 2.263
C 1.246 -0.715 0.871
C 0.081 -1.593 0.473
C 0.264 -3.097 0.616
C -0.683 -3.927 -0.266
C -2.063 -3.310 -0.512
C -2.098 -2.261 -1.621
O -1.511 -1.012 -1.305
C -0.140 -1.112 -0.977
N 0.466 0.221 -1.078
C -0.632 3.229 -0.396
C -1.484 4.376 -0.484
C -1.182 5.193 -1.532
S 0.139 4.584 -2.431
C 0.303 3.231 -1.409
H -1.662 2.580 1.358
H 1.957 2.527 0.535
H 2.875 1.187 -0.163
H 3.578 0.803 2.055
H 2.250 1.720 2.739
H 2.345 -1.118 2.718
H 0.869 -0.166 2.916
H 2.119 -1.043 0.293
H -0.802 -1.267 1.027
H 0.116 -3.361 1.665
H 1.296 -3.364 0.375
H -0.804 -4.913 0.184
H -0.216 -4.098 -1.239
H -2.745 -4.104 -0.825
H -2.475 -2.886 0.406
H -1.612 -2.677 -2.514
H -3.131 -2.028 -1.875
H 0.337 -1.787 -1.701
H -0.201 0.836 -1.525
H -2.284 4.570 0.214
H -1.663 6.111 -1.822
H 1.076 2.512 -1.616

C(=N\[C@@]12CCC[C@@H]1[C@H]1CCCCO[C@@H]1N2)/c1ccsc1, C16H22N2OS

Rotational constants (GHz): 0.510, 0.162, 0.138

42
C16H22N2OS
C 2.465 -0.361 0.250
N 1.592 -1.094 -0.316
C 0.503 -0.457 -1.054
C 0.507 -1.054 -2.466
C -0.195 -2.397 -2.285
C -1.373 -2.057 -1.361
C -0.847 -0.949 -0.432
C -1.679 0.324 -0.344
C -2.799 0.335 0.678
C -3.455 1.708 0.845
C -2.520 2.740 1.481
C -1.589 3.464 0.509
O -1.059 2.664 -0.538
C -0.611 1.398 -0.143
N 0.502 1.005 -1.002
C 3.565 -0.956 1.006
C 3.757 -2.356 1.207
C 4.866 -2.627 1.949
S 5.691 -1.194 2.410
C 4.547 -0.212 1.609
H 2.421 0.727 0.184
H -0.088 -0.413 -3.124
H 1.514 -1.133 -2.872
H -0.511 -2.842 -3.227
H 0.482 -3.090 -1.788
H -1.739 -2.924 -0.815
H -2.205 -1.670 -1.954
H -0.650 -1.337 0.570
H -2.100 0.539 -1.334
H -3.555 -0.400 0.391
H -2.406 0.014 1.648
H -3.807 2.071 -0.124
H -4.335 1.596 1.479
H -3.102 3.515 1.983
H -1.937 2.248 2.263
H -2.133 4.255 -0.004
H -0.768 3.926 1.068
H -0.263 1.419 0.899
H 0.335 1.401 -1.918
H 3.088 -3.102 0.809
H 5.246 -3.588 2.251
H 4.646 0.861 1.613

C(=N/[C@@]12CCC[C@@H]1CCOC2)/[C@@]12CCCC[C@@H]1CCOC2, C18H29NO2

Rotational constants (GHz): 0.601, 0.190, 0.173

50
C18H29NO2
C -0.298 -0.464 1.118
N -0.868 -1.190 0.242
C -0.831 -1.187 -1.218
C 0.533 -1.043 -1.944
C 0.878 -2.427 -2.498
C -0.488 -2.997 -2.863
C -1.333 -2.604 -1.656
C -2.839 -2.613 -1.855
C -3.243 -1.606 -2.931
O -2.342 -0.504 -2.991
C -1.857 -0.151 -1.714
C 0.648 0.749 1.135
C 0.354 1.713 -0.023
C 1.015 3.082 0.097
C 0.610 3.749 1.400
C 1.008 2.866 2.571
C 0.396 1.463 2.499
C 0.907 0.618 3.676
C 2.319 0.113 3.434
O 2.404 -0.584 2.204
C 2.108 0.271 1.119
H -0.577 -0.762 2.128
H 0.412 -0.343 -2.774
H 1.310 -0.658 -1.296
H 1.334 -3.039 -1.717
H 1.572 -2.381 -3.336
H -0.478 -4.075 -3.025
H -0.858 -2.516 -3.770
H -1.081 -3.272 -0.830
H -3.192 -3.607 -2.134
H -3.310 -2.364 -0.903
H -3.218 -2.057 -3.921
H -4.258 -1.235 -2.751
H -2.678 -0.072 -0.991
H -1.399 0.828 -1.825
H 0.630 1.253 -0.970
H -0.729 1.867 -0.052
H 2.103 2.990 0.055
H 0.721 3.692 -0.758
H -0.474 3.900 1.406
H 1.071 4.733 1.495
H 2.098 2.799 2.606
H 0.699 3.319 3.516
H -0.690 1.579 2.601
H 0.262 -0.242 3.851
H 0.886 1.221 4.587
H 2.617 -0.592 4.207
H 3.039 0.940 3.432
H 2.326 -0.299 0.220
H 2.782 1.136 1.141

C(=N/[C@@]12CCC[C@H]1CCOC2)/[C@@]12CCCC[C@@H]1CCOC2, C18H29NO2

Rotational constants (GHz): 0.540, 0.225, 0.195

50
C18H29NO2
C -0.227 0.708 -0.573
N 0.801 0.194 -1.117
C 1.459 -1.097 -0.923
C 0.854 -2.096 -1.915
C 1.373 -1.625 -3.296
C 2.616 -0.745 -3.014
C 2.872 -0.937 -1.525
C 3.653 0.100 -0.745
C 3.682 -0.331 0.717
O 2.382 -0.573 1.242
C 1.674 -1.560 0.510
C -1.252 0.285 0.487
C -0.691 0.397 1.916
C -0.341 1.833 2.293
C -1.551 2.750 2.178
C -2.137 2.683 0.771
C -2.463 1.250 0.335
C -3.691 0.726 1.084
C -3.977 -0.719 0.736
O -2.843 -1.526 0.990
C -1.760 -1.131 0.175
H -0.462 1.688 -0.994
H 1.239 -3.090 -1.679
H -0.232 -2.138 -1.870
H 0.607 -1.048 -3.810
H 1.615 -2.478 -3.927
H 3.478 -1.036 -3.614
H 2.396 0.301 -3.219
H 3.365 -1.909 -1.390
H 4.677 0.196 -1.112
H 3.163 1.070 -0.840
H 4.282 -1.246 0.818
H 4.116 0.436 1.354
H 0.761 -1.752 1.062
H 2.251 -2.495 0.482
H -1.442 0.006 2.607
H 0.198 -0.216 2.028
H 0.459 2.192 1.638
H 0.057 1.853 3.309
H -2.301 2.453 2.915
H -1.276 3.780 2.410
H -1.423 3.132 0.078
H -3.048 3.283 0.705
H -2.721 1.267 -0.732
H -4.555 1.346 0.833
H -3.543 0.801 2.162
H -4.786 -1.125 1.341
H -4.257 -0.809 -0.323
H -2.068 -1.167 -0.880
H -0.988 -1.879 0.325